## Proton affinities (computed, gas phase, 298.15 K, from a machine-learned potential, ±0.02 eV)

### CP(C)CCF

ion formed	atom	proton affinity (eV)
C[PH+](C)CCF	P	9.849

### OCC1C=C1C(F)(F)F

ion formed	atom	proton affinity (eV)
[OH2+]CC1C=C1C(F)(F)F	O	8.173

### CC(C)(C)C1CC(CN)CO1

ion formed	atom	proton affinity (eV)
CC(C)(C)C1CC(C[NH3+])CO1	N	9.883

### COCOC(=O)CP(=O)(OC)OC

ion formed	atom	proton affinity (eV)
COCOC(=O)CP(=[OH+])(OC)OC	O	9.425

### C#Cc1c[nH]c(C=O)n1

ion formed	atom	proton affinity (eV)
C#Cc1c[nH]c(C=O)[nH+]1	N	9.299
C#Cc1c[nH]c(C=[OH+])n1	O	8.622

### CC(=O)OCC=C[N+](=O)[O-]

ion formed	atom	proton affinity (eV)
CC(=[OH+])OCC=C[N+](=O)[O-]	O	8.389
CC(=O)[OH+]CC=C[N+](=O)[O-]	O	7.410

### O=c1cc(Oc2ccccc2)[nH]c(=O)[nH]1

ion formed	atom	proton affinity (eV)
O=c1cc([OH+]c2ccccc2)[nH]c(=O)[nH]1	O	7.105

### COCOC(=O)c1cccc(C(F)(F)F)c1

ion formed	atom	proton affinity (eV)
COCOC(=[OH+])c1cccc(C(F)(F)F)c1	O	8.805

### O=C(CCO)OCCl

ion formed	atom	proton affinity (eV)
OCCC(=[OH+])OCCl	O	8.741

### CC(=O)OC(C)C[Si](C)(C)C

ion formed	atom	proton affinity (eV)
CC(=[OH+])OC(C)C[Si](C)(C)C	O	8.885
CC(=O)[OH+]C(C)C[Si](C)(C)C	O	8.199

### COc1cnc(F)cn1

ion formed	atom	proton affinity (eV)
COc1cnc(F)c[nH+]1	N	8.910
COc1c[nH+]c(F)cn1	N	8.836
C[OH+]c1cnc(F)cn1	O	7.591

### CC(=O)Nc1csc(C(C)=O)n1

ion formed	atom	proton affinity (eV)
CC(=O)Nc1csc(C(C)=O)[nH+]1	N	9.450
CC(=O)c1nc(NC(C)=[OH+])cs1	O	9.327
CC(=O)Nc1csc(C(C)=[OH+])n1	O	8.990